Vibrations of C[S@@](=O)CO, C2H6O2S, computed (isolated molecules, harmonic)

Frequencies (harmonic, cm-1): 132, 210, 253, 290, 340, 521, 574, 647, 700, 900, 958, 1000, 1074, 1117, 1188, 1311, 1335, 1440, 1458, 1472, 1492, 3035, 3048, 3123, 3154, 3167, 3630
Zero-point energy: 2.329 eV
Entropy at 298.15 K (vibrations below 60 cm^-1 counted as 60): 323.7 J/(mol K)
Rotational constants (GHz): 5.642, 3.631, 3.027